**Binding of pairs of molecules, computed (isolated molecules, best geometry found, against the relaxed molecules far apart, ±0.004 eV)**

{"pair": "CCC(C)=C=O with acetaldehyde (CC=O)", "energy_gained_on_contact_ev": 0.205, "closest_contact": "H···O 2.62 Å"}
{"pair": "formate (O=C[O-]) with dimethylamine (CNC)", "energy_gained_on_contact_ev": 0.580, "closest_contact": "O···H 1.95 Å"}
{"pair": "CS[C@@H](O)CCl with ammonia (N)", "energy_gained_on_contact_ev": 0.318, "closest_contact": "H···N 1.89 Å"}